Loss of hydrogen from the alcohol by substituent, calculated (gas phase, 298.15 K, ±3 kJ/mol)

substituent	molecule	product	reaction enthalpy (kJ/mol)
dihydroxyboryl	C[Si](C)(C)CC(CO)B(O)O	C[Si](C)(C)CC(C=O)B(O)O + [H][H]	61.3
dimethylphosphino	CP(C)C(CO)C[Si](C)(C)C	CP(C)C(C=O)C[Si](C)(C)C + [H][H]	62.7
H	C[Si](C)(C)CCCO	C[Si](C)(C)CCC=O + [H][H]	67.6
methoxymethyl	COCC(CO)C[Si](C)(C)C	COCC(C=O)C[Si](C)(C)C + [H][H]	72.0
carboxymethyl	C[Si](C)(C)CC(CO)CC(=O)O	C[Si](C)(C)CC(C=O)CC(=O)O + [H][H]	72.6
isopropenyl	C=C(C)C(CO)C[Si](C)(C)C	C=C(C)C(C=O)C[Si](C)(C)C + [H][H]	74.2
acetoxy	CC(=O)OC(CO)C[Si](C)(C)C	CC(=O)OC(C=O)C[Si](C)(C)C + [H][H]	81.5